Proton affinities of NC(=O)C1COC(CO)C1, calculated (gas phase, 298.15 K, from a machine-learned potential, ±0.5 kcal/mol)

| ion formed | atom | proton affinity (kcal/mol) |
| --- | --- | --- |
| NC(=[OH+])C1COC(CO)C1 | O | 224.2 |